## Geometry, calculated (gas phase, Å, at the energy minimum)

### C=C/C=C\O[C@@H](S)C=C, C7H10OS

19
C=C/C=C\O[C@@H](S)C=C
O -0.304 -0.022 0.377
H 0.381 -2.298 0.118
C 1.080 0.959 -1.938
H 2.289 0.818 -3.664
H -2.921 -1.085 1.164
C 1.692 1.449 -3.023
H 0.354 -3.615 1.423
S -2.538 -0.047 1.918
C -0.359 1.299 0.039
H 1.605 2.494 -3.290
C -0.748 -0.329 1.676
H 1.182 -0.091 -1.692
H -0.964 1.928 0.677
H -0.284 0.348 2.400
C 0.142 -2.598 1.127
H 0.158 2.819 -1.262
C -0.397 -1.745 1.993
H -0.639 -2.051 3.002
C 0.271 1.766 -1.045

Rotational constants (GHz): 2.348, 0.693, 0.558

### Brc1cscc1C1CC1, C7H7BrS

16
Brc1cscc1C1CC1
H 0.551 -1.819 0.370
C -1.460 -1.459 -0.460
C -0.414 -1.221 -1.513
S -0.056 2.642 1.529
Br 2.979 0.105 -0.302
H 0.003 -2.073 -2.025
C -0.730 1.141 1.056
C 0.185 0.311 0.471
C 1.465 0.945 0.426
C -0.076 -1.046 -0.054
H -1.771 0.935 1.244
H -1.755 -2.476 -0.258
H -2.251 -0.729 -0.373
C 1.494 2.198 0.957
H -0.499 -0.320 -2.102
H 2.334 2.865 1.034

Rotational constants (GHz): 1.104, 0.876, 0.505

### CNCc1ccc(C(=O)c2ccccc2C(F)(F)F)cc1, C16H14F3NO

35
CNCc1ccc(C(=O)c2ccccc2C(F)(F)F)cc1
C -1.331 1.459 -0.643
H -0.166 -4.646 -0.594
H 1.010 -2.253 0.959
C 2.960 -3.645 -1.166
H 0.181 0.071 1.181
C -1.919 2.425 2.962
O -1.856 2.005 -1.592
H 2.994 -3.982 -2.210
C 0.365 3.904 -0.353
H -1.714 -0.236 -2.639
H 0.168 4.947 2.102
H 0.593 -4.263 -2.138
H -2.496 0.818 1.661
C 0.102 -2.567 -0.948
C -1.171 3.589 3.086
C -0.068 -0.510 0.303
C 0.571 -3.997 -1.071
C -0.662 -1.991 -1.966
C -0.431 4.055 2.006
C -0.842 0.058 -0.711
H 1.994 -5.207 -0.297
C -1.132 -0.694 -1.852
H 2.877 -2.560 -1.167
F -0.369 4.620 -1.205
H -1.155 4.130 4.020
C -0.449 3.368 0.796
C -1.202 2.198 0.662
F 0.946 2.919 -1.049
C -1.923 1.730 1.759
H -0.879 -2.566 -2.857
F 1.349 4.705 0.081
H 3.898 -3.911 -0.683
H -2.492 2.055 3.799
C 0.399 -1.813 0.184
N 1.850 -4.215 -0.417

Rotational constants (GHz): 0.552, 0.160, 0.152